Conformers, calculated (isolated molecules, atoms numbered as in the SMILES, hydrogens last, machine-learned potential, ±0.004 eV):

CSC/C=C\C(=O)CC=O:

conformer: shape, ΔE (eV)
- 1: C1-S2-C3-C4 70°; S2-C3-C4-C5 -104°; C4-C5-C6-O7 -3°; C5-C6-C8-C9 -73°; C6-C8-C9-O10 2°, 0.000
- 2: C1-S2-C3-C4 -70°; S2-C3-C4-C5 107°; C4-C5-C6-O7 -8°; C5-C6-C8-C9 -180°; C6-C8-C9-O10 129°, 0.011
- 3: C1-S2-C3-C4 69°; S2-C3-C4-C5 -107°; C4-C5-C6-O7 8°; C5-C6-C8-C9 67°; C6-C8-C9-O10 -2°, 0.032
- 4: C1-S2-C3-C4 171°; S2-C3-C4-C5 116°; C4-C5-C6-O7 14°; C5-C6-C8-C9 179°; C6-C8-C9-O10 130°, 0.117
- 5: C1-S2-C3-C4 -172°; S2-C3-C4-C5 -125°; C4-C5-C6-O7 -18°; C5-C6-C8-C9 164°; C6-C8-C9-O10 -133°, 0.124

C#CCCC(=O)OC(=O)Cc1cccs1:

- 1: C2-C3-C4-C5 -177°; C3-C4-C5-O6 130°; C4-C5-O7-C8 164°; C5-O7-C8-O9 139°; O7-C8-C10-C11 -37°, 0.000
- 2: C2-C3-C4-C5 74°; C3-C4-C5-O6 3°; C4-C5-O7-C8 167°; C5-O7-C8-O9 135°; O7-C8-C10-C11 -40°, 0.007
- 3: C2-C3-C4-C5 62°; C3-C4-C5-O6 -148°; C4-C5-O7-C8 -179°; C5-O7-C8-O9 -146°; O7-C8-C10-C11 53°, 0.055
- 4: C2-C3-C4-C5 179°; C3-C4-C5-O6 -17°; C4-C5-O7-C8 39°; C5-O7-C8-O9 19°; O7-C8-C10-C11 73°, 0.073
- 5: C2-C3-C4-C5 -180°; C3-C4-C5-O6 -13°; C4-C5-O7-C8 45°; C5-O7-C8-O9 20°; O7-C8-C10-C11 78°, 0.073

CC(C)(C)c1ccc(S(C)(=O)=O)c(Cc2cncc(F)n2)c1:

- 1: C1-C2-C5-C6 -179°; C7-C8-S9-C10 -103°; C8-C13-C14-C15 108°; C13-C14-C15-C16 -97°, 0.000
- 2: C1-C2-C5-C6 1°; C7-C8-S9-C10 90°; C8-C13-C14-C15 76°; C13-C14-C15-C16 -127°, 0.003
- 3: C1-C2-C5-C6 -1°; C7-C8-S9-C10 90°; C8-C13-C14-C15 74°; C13-C14-C15-C16 -129°, 0.004
- 4: C1-C2-C5-C6 180°; C7-C8-S9-C10 -90°; C8-C13-C14-C15 -76°; C13-C14-C15-C16 128°, 0.006
- 5: C1-C2-C5-C6 1°; C7-C8-S9-C10 103°; C8-C13-C14-C15 116°; C13-C14-C15-C16 112°, 0.010

C[C@@H]1C[C@H](C#N)CO1:

- 1: differs in other angles, 0.000
- 2: differs in other angles, 0.011

CN(C)CSSCc1ccc(C(F)(F)F)cc1:

- 1: C1-N2-C4-S5 63°; N2-C4-S5-S6 91°; C4-S5-S6-C7 91°; S5-S6-C7-C8 -63°; S6-C7-C8-C9 100°, 0.000
- 2: C1-N2-C4-S5 64°; N2-C4-S5-S6 -94°; C4-S5-S6-C7 -91°; S5-S6-C7-C8 62°; S6-C7-C8-C9 77°, 0.000
- 3: C1-N2-C4-S5 63°; N2-C4-S5-S6 -176°; C4-S5-S6-C7 -94°; S5-S6-C7-C8 58°; S6-C7-C8-C9 77°, 0.047
- 4: C1-N2-C4-S5 64°; N2-C4-S5-S6 92°; C4-S5-S6-C7 91°; S5-S6-C7-C8 62°; S6-C7-C8-C9 -103°, 0.081
- 5: C1-N2-C4-S5 -73°; N2-C4-S5-S6 -76°; C4-S5-S6-C7 84°; S5-S6-C7-C8 57°; S6-C7-C8-C9 61°, 0.087

O=C(CCCO)SCc1ccc(Cl)cc1:

- 1: O1-C2-C3-C4 -29°; C2-C3-C4-C5 -68°; C3-C4-C5-O6 -61°; C4-C5-O6-H22 175°; O1-C2-S7-C8 -5°, 0.000
- 2: O1-C2-C3-C4 -106°; C2-C3-C4-C5 57°; C3-C4-C5-O6 63°; C4-C5-O6-H22 -163°; O1-C2-S7-C8 10°, 0.024
- 3: O1-C2-C3-C4 -28°; C2-C3-C4-C5 176°; C3-C4-C5-O6 -61°; C4-C5-O6-H22 -180°; O1-C2-S7-C8 -6°, 0.030
- 4: O1-C2-C3-C4 16°; C2-C3-C4-C5 79°; C3-C4-C5-O6 -52°; C4-C5-O6-H22 -44°; O1-C2-S7-C8 -1°; hydrogen bond O6-H···O1 2.23 Å, 0.034
- 5: O1-C2-C3-C4 99°; C2-C3-C4-C5 -59°; C3-C4-C5-O6 -179°; C4-C5-O6-H22 -81°; O1-C2-S7-C8 -17°, 0.054